Calculated proton affinities (gas phase, 298.15 K, machine-learned potential, ±0.5 kcal/mol):

CC#CC(=O)Cc1ccc(N)cc1

ion formed	atom	proton affinity (kcal/mol)
CC#CC(=O)Cc1ccc([NH3+])cc1	N	213.0
CC#CC(=[OH+])Cc1ccc(N)cc1	O	212.5

CC(=O)CC1COC(=O)C1C(F)F

ion formed	atom	proton affinity (kcal/mol)
CC(=O)CC1COC(=[OH+])C1C(F)F	O	203.3
CC(=[OH+])CC1COC(=O)C1C(F)F	O	191.4

OB(O)C1CCNCO1

ion formed	atom	proton affinity (kcal/mol)
OB(O)C1CC[NH2+]CO1	N	220.2

CSCC(C)C(C)=O

ion formed	atom	proton affinity (kcal/mol)
CSCC(C)C(C)=[OH+]	O	209.3
C[SH+]CC(C)C(C)=O	S	208.4